## Reaction enthalpies from bond strengths, calculated (isolated molecules, 298.15 K, bond dissociation enthalpies in kJ/mol, from a machine-learned potential, ±2 kJ/mol)

OCN=CCC(F)(F)F + CCl (chloromethane) -> CC(F)(F)F + OCN=CCCl
Broken: C-C in OCN=CCC(F)(F)F 373.0, C-Cl in CCl (chloromethane) 349.7
Formed: C-C in CC(F)(F)F 430.4, C-Cl in OCN=CCCl 304.6
ΔH = 722.7 - 735.0 = -12.3 kJ/mol